Geometry of O=C(C[C@H]1[C@@H](CO)[C@H](NO)OC[C@H]1F)c1nccnc1[N+](=O)[O-], C12H15FN4O6, calculated (isolated molecules, Å, at the energy minimum)

Rotational constants (GHz): 0.437, 0.169, 0.154

38
O=C(C[C@H]1[C@@H](CO)[C@H](NO)OC[C@H]1F)c1nccnc1[N+](=O)[O-]
O 1.148 -4.797 -0.196
O -1.447 3.137 -0.328
N 0.761 -3.849 0.448
N 2.783 -0.772 0.942
O -0.980 -0.795 1.003
C -0.277 2.175 -2.192
C -1.623 0.758 -0.711
C -0.374 0.772 -1.612
O -3.893 1.797 0.498
H 1.064 0.859 0.050
C -1.909 -0.584 -0.062
C -0.273 3.235 -1.107
H 4.074 -2.912 3.185
H -2.485 0.988 -1.341
H 1.776 0.668 -1.533
H -1.117 2.350 -2.865
F 0.887 2.314 -2.942
C 1.782 -2.899 0.932
C 3.442 -2.538 2.393
C 3.562 -1.239 1.917
H -4.285 2.671 0.542
H -0.266 4.228 -1.548
O -0.396 -3.624 0.787
H -1.820 -1.379 -0.805
O 0.543 -1.935 -1.467
C 1.881 -1.603 0.424
H -2.632 1.179 1.847
H 4.294 -0.559 2.330
C 1.037 -1.116 -0.723
N -2.670 1.980 1.226
C 0.925 0.372 -0.912
H -2.930 -0.589 0.326
H -0.976 -1.737 1.204
H -0.533 0.072 -2.434
C -1.547 1.885 0.326
N 2.533 -3.380 1.896
H 0.622 3.125 -0.483
H -0.683 1.742 0.984